# Computed geometry and vibrations of C=C(/C=C\O)C(C)(C)C, C8H14O (gas phase, Å, at the energy minimum)

Vibrational wavenumbers, cm⁻¹: 43, 63, 192, 206, 230, 265, 275, 323, 332, 364, 373, 400, 460, 482, 587, 612, 682, 736, 783, 804, 886, 930, 948, 953, 960, 962, 964, 1050, 1051, 1082, 1184, 1242, 1246, 1254, 1319, 1373, 1398, 1400, 1424, 1440, 1459, 1487, 1493, 1498, 1509, 1514, 1530, 1658, 1691, 3028, 3031, 3035, 3103, 3106, 3111, 3111, 3117, 3121, 3149, 3195, 3220, 3244, 3738
Zero-point energy: 127.8 kcal/mol
Entropy at 298.15 K (vibrations below 60 cm^-1 counted as 60): 411.0 J/(mol K)
Rotational constants (GHz): 2.688, 1.048, 0.966

23
C8H14O
C 1.95 0.02 -0.09
C 0.66 0.36 -0.04
C 0.21 1.66 -0.60
C 0.54 2.11 -1.81
O 1.33 1.48 -2.72
C -0.42 -0.54 0.55
C -1.11 0.18 1.71
C 0.15 -1.85 1.07
C -1.46 -0.85 -0.54
H 2.69 0.72 -0.46
H 2.32 -0.93 0.28
H -0.47 2.27 -0.03
H 0.17 3.05 -2.20
H 1.60 0.63 -2.33
H -1.61 1.09 1.39
H -1.86 -0.47 2.15
H -0.39 0.44 2.49
H 0.88 -1.68 1.86
H -0.65 -2.46 1.48
H 0.63 -2.43 0.27
H -1.91 0.06 -0.93
H -1.00 -1.39 -1.37
H -2.26 -1.47 -0.12